Proton affinities, computed (isolated molecules, 298.15 K, ±2 kJ/mol):

CP(C)C1CC(=O)N1

| ion formed | atom | proton affinity (kJ/mol) |
| --- | --- | --- |
| C[PH+](C)C1CC(=O)N1 | P | 924.4 |
| CP(C)C1CC(=[OH+])N1 | O | 876.1 |

CS(=O)(=O)c1cccc2cc[nH]c12

| ion formed | atom | proton affinity (kJ/mol) |
| --- | --- | --- |
| CS(=O)(=[OH+])c1cccc2cc[nH]c12 | O | 831.6 |

C#Cc1ccncc1C#C

| ion formed | atom | proton affinity (kJ/mol) |
| --- | --- | --- |
| C#Cc1cc[nH+]cc1C#C | N | 924.3 |